Calculated bond dissociation enthalpies (isolated molecules, 298.15 K, some bonds left out, machine-learned potential, ±1.8 kJ/mol)

**CP(C)CCN**

bond	radicals formed	bond dissociation enthalpy (kJ/mol)
N-H	CP(C)CC[NH] + hydrogen atom, [H]	417
C-H	[CH2]P(C)CCN + hydrogen atom, [H]	407
C-H	CP(C)[CH]CN + hydrogen atom, [H]	400
C-H	CP(C)C[CH]N + hydrogen atom, [H]	378
C-N	[CH2]CP(C)C + amino radical, [NH2]	352
C-C	[CH2]P(C)C + [CH2]N	322
C-P	methyl radical, [CH3] + C[P]CCN	310
C-P	C[P]C + [CH2]CN	305

**CB(C)CCF**

bond	radicals formed	bond dissociation enthalpy (kJ/mol)
C-F	[CH2]CB(C)C + fluorine atom, [F]	461
C-B	methyl radical, [CH3] + C[B]CCF	432
C-B	C[B]C + [CH2]CF	430
C-H	CB(C)C[CH]F + hydrogen atom, [H]	413
C-H	[CH2]B(C)CCF + hydrogen atom, [H]	403
C-C	[CH2]B(C)C + [CH2]F	357

**O=C1CCC1[N+](=O)[O-]**

bond	radicals formed	bond dissociation enthalpy (kJ/mol)
C-H	O=C1C[CH]C1[N+](=O)[O-] + hydrogen atom, [H]	424
C-H	O=C1CC[C]1[N+](=O)[O-] + hydrogen atom, [H]	395
C-H	O=C1[CH]CC1[N+](=O)[O-] + hydrogen atom, [H]	389
C-N	O=C1[CH]CC1 + O=[N+][O-]	213